Calculated conformers (isolated molecules, atoms numbered as in the SMILES, hydrogens last, ±0.1 kcal/mol):

**CN(C)CC(=O)C(C)(C)C**

conformer: shape | energy above the lowest (kcal/mol)
1: C1-N2-C4-C5 -72°; N2-C4-C5-O6 118°; C4-C5-C7-C8 -28° | 0.00
2: C1-N2-C4-C5 60°; N2-C4-C5-O6 13°; C4-C5-C7-C8 -41° | 0.81
3: C1-N2-C4-C5 -75°; N2-C4-C5-O6 89°; C4-C5-C7-C8 -74° | 0.81
4: C1-N2-C4-C5 170°; N2-C4-C5-O6 -9°; C4-C5-C7-C8 38° | 0.99

**N#CCC/C(O)=C\[N+](=O)[O-]**

1: C2-C3-C4-C5 -63°; C3-C4-C5-O6 88°; C4-C5-O6-H15 -18°; C5-C7-N8-O9 -163° | 0.00
2: C2-C3-C4-C5 174°; C3-C4-C5-O6 -92°; C4-C5-O6-H15 177°; C5-C7-N8-O9 -12° | 0.42
3: C2-C3-C4-C5 -59°; C3-C4-C5-O6 -64°; C4-C5-O6-H15 177°; C5-C7-N8-O9 0° | 1.27
4: C2-C3-C4-C5 -59°; C3-C4-C5-O6 -36°; C4-C5-O6-H15 178°; C5-C7-N8-O9 11° | 1.31
5: C2-C3-C4-C5 172°; C3-C4-C5-O6 -92°; C4-C5-O6-H15 -10°; C5-C7-N8-O9 -11° | 1.72

**CC(C)(C)C[C@H](Br)[C@H]1CO1**

1: C1-C2-C5-C6 47°; C2-C5-C6-Br7 -175°; C5-C6-C8-C9 -161° | 0.00
2: C1-C2-C5-C6 56°; C2-C5-C6-Br7 -91°; C5-C6-C8-C9 -147° | 0.54
3: C1-C2-C5-C6 -65°; C2-C5-C6-Br7 -96°; C5-C6-C8-C9 -41° | 2.77
4: C1-C2-C5-C6 -66°; C2-C5-C6-Br7 -93°; C5-C6-C8-C9 93° | 2.86
5: C1-C2-C5-C6 73°; C2-C5-C6-Br7 80°; C5-C6-C8-C9 -137° | 3.21

**CC(C)(C)C[C@H](Br)[C@@H]1CO1**

1: C1-C2-C5-C6 58°; C2-C5-C6-Br7 -92°; C5-C6-C8-C9 27° | 0.00
2: C1-C2-C5-C6 -64°; C2-C5-C6-Br7 -93°; C5-C6-C8-C9 -92° | 0.66
3: C1-C2-C5-C6 -73°; C2-C5-C6-Br7 -171°; C5-C6-C8-C9 -106° | 0.83
4: C1-C2-C5-C6 176°; C2-C5-C6-Br7 -91°; C5-C6-C8-C9 140° | 2.04
5: C1-C2-C5-C6 -52°; C2-C5-C6-Br7 80°; C5-C6-C8-C9 -83° | 3.23

**C[P@](C/C=N/O)c1nc(C(C)(F)F)ns1**

1: C1-P2-C3-C4 -48°; P2-C3-C4-N5 104°; C4-N5-O6-H22 -178°; C1-P2-C7-N8 159°; N8-C9-C10-C11 50° | 0.00
2: C1-P2-C3-C4 -46°; P2-C3-C4-N5 108°; C4-N5-O6-H22 180°; C1-P2-C7-N8 -16°; N8-C9-C10-C11 -176° | 0.83
3: C1-P2-C3-C4 80°; P2-C3-C4-N5 -106°; C4-N5-O6-H22 178°; C1-P2-C7-N8 157°; N8-C9-C10-C11 -60° | 1.12
4: C1-P2-C3-C4 -59°; P2-C3-C4-N5 -107°; C4-N5-O6-H22 177°; C1-P2-C7-N8 14°; N8-C9-C10-C11 40° | 1.20
5: C1-P2-C3-C4 -170°; P2-C3-C4-N5 -105°; C4-N5-O6-H22 179°; C1-P2-C7-N8 86°; N8-C9-C10-C11 178° | 1.39

**C=C/C=C/OCC(=C)N**

1: C1-C2-C3-C4 -180°; C3-C4-O5-C6 0°; C4-O5-C6-C7 -179°; O5-C6-C7-C8 -131°; C6-C7-N9-H19 -39° | 0.00
2: C1-C2-C3-C4 -180°; C3-C4-O5-C6 3°; C4-O5-C6-C7 -75°; O5-C6-C7-C8 142°; C6-C7-N9-H19 164° | 0.13
3: C1-C2-C3-C4 -180°; C3-C4-O5-C6 176°; C4-O5-C6-C7 -68°; O5-C6-C7-C8 132°; C6-C7-N9-H19 34° | 0.72
4: C1-C2-C3-C4 -180°; C3-C4-O5-C6 167°; C4-O5-C6-C7 170°; O5-C6-C7-C8 133°; C6-C7-N9-H19 38° | 1.69
5: C1-C2-C3-C4 180°; C3-C4-O5-C6 -1°; C4-O5-C6-C7 -179°; O5-C6-C7-C8 -6°; C6-C7-N9-H19 -44° | 2.23